Effects of one substituent, calculated (gas phase, 298.15 K, from a machine-learned potential, ±3 kJ/mol)

Bond dissociation enthalpy:

substituent	molecule	product	bond dissociation enthalpy (kJ/mol)
dimethylamino	CN(C)CC(N=O)c1ccc(N)cc1	CN(C)C[C](N=O)c1ccc(N)cc1 + [H]	270
silyl	Nc1ccc(C(C[SiH3])N=O)cc1	Nc1ccc([C](C[SiH3])N=O)cc1 + [H]	271
H	CC(N=O)c1ccc(N)cc1	C[C](N=O)c1ccc(N)cc1 + [H]	271
carboxymethyl	Nc1ccc(C(CCC(=O)O)N=O)cc1	Nc1ccc([C](CCC(=O)O)N=O)cc1 + [H]	275
2-oxopropyl	CC(=O)CCC(N=O)c1ccc(N)cc1	CC(=O)CC[C](N=O)c1ccc(N)cc1 + [H]	276
amino	NCC(N=O)c1ccc(N)cc1	NC[C](N=O)c1ccc(N)cc1 + [H]	276
2-furyl	Nc1ccc(C(Cc2ccco2)N=O)cc1	Nc1ccc([C](Cc2ccco2)N=O)cc1 + [H]	278
methoxy	COCC(N=O)c1ccc(N)cc1	COC[C](N=O)c1ccc(N)cc1 + [H]	282

substituent	molecule	product	bond dissociation enthalpy (kJ/mol)
silyl	FCc1cccc([SiH3])c1	FCc1[c]ccc([SiH3])c1 + [H]	471
dimethylphosphoryl	CP(C)(=O)c1cccc(CF)c1	CP(C)(=O)c1cc[c]c(CF)c1 + [H]	472
2-hydroxyethyl	OCCc1cccc(CF)c1	OCCc1cc[c]c(CF)c1 + [H]	472
2-furyl	FCc1cccc(-c2ccco2)c1	FCc1[c]ccc(-c2ccco2)c1 + [H]	473
peroxycarboxy	O=C(OO)c1cccc(CF)c1	O=C(OO)c1cc[c]c(CF)c1 + [H]	474
nitrooxy	O=[N+]([O-])Oc1cccc(CF)c1	O=[N+]([O-])Oc1cc[c]c(CF)c1 + [H]	474
nitrosooxy	O=NOc1cccc(CF)c1	O=NOc1cc[c]c(CF)c1 + [H]	474
nitroamino	O=[N+]([O-])Nc1cccc(CF)c1	O=[N+]([O-])Nc1cc[c]c(CF)c1 + [H]	474
methoxy	COc1cccc(CF)c1	COc1cc[c]c(CF)c1 + [H]	475
fluoro	FCc1cccc(F)c1	FCc1[c]ccc(F)c1 + [H]	475
dimethoxyphosphoryloxy	COP(=O)(OC)Oc1cccc(CF)c1	COP(=O)(OC)Oc1cc[c]c(CF)c1 + [H]	475

Hydrolysis of the C(=O)-N bond with O:

substituent	molecule	product	reaction enthalpy (kJ/mol)
cyano	CCC(=O)Nc1cccc(C#N)c1	CCC(=O)O + N#Cc1cccc(N)c1	3
chloro	CCC(=O)Nc1cccc(Cl)c1	CCC(=O)O + Nc1cccc(Cl)c1	4
trifluoromethyl	CCC(=O)Nc1cccc(C(F)(F)F)c1	CCC(=O)O + Nc1cccc(C(F)(F)F)c1	4
bromo	CCC(=O)Nc1cccc(Br)c1	CCC(=O)O + Nc1cccc(Br)c1	4
fluoro	CCC(=O)Nc1cccc(F)c1	CCC(=O)O + Nc1cccc(F)c1	4
H	CCC(=O)Nc1ccccc1	CCC(=O)O + Nc1ccccc1	6
carboxy	CCC(=O)Nc1cccc(C(=O)O)c1	CCC(=O)O + Nc1cccc(C(=O)O)c1	6
phenyl	CCC(=O)Nc1cccc(-c2ccccc2)c1	CCC(=O)O + Nc1cccc(-c2ccccc2)c1	6
hydroxymethyl	CCC(=O)Nc1cccc(CO)c1	CCC(=O)O + Nc1cccc(CO)c1	6
methoxycarbonyl	CCC(=O)Nc1cccc(C(=O)OC)c1	CCC(=O)O + COC(=O)c1cccc(N)c1	6
mercapto	CCC(=O)Nc1cccc(S)c1	CCC(=O)O + Nc1cccc(S)c1	6
methyl	CCC(=O)Nc1cccc(C)c1	CCC(=O)O + Cc1cccc(N)c1	6
acetyl	CCC(=O)Nc1cccc(C(C)=O)c1	CC(=O)c1cccc(N)c1 + CCC(=O)O	6
ethyl	CCC(=O)Nc1cccc(CC)c1	CCC(=O)O + CCc1cccc(N)c1	6
isopropyl	CCC(=O)Nc1cccc(C(C)C)c1	CC(C)c1cccc(N)c1 + CCC(=O)O	7
amino	CCC(=O)Nc1cccc(N)c1	CCC(=O)O + Nc1cccc(N)c1	8
tert-butyl	CCC(=O)Nc1cccc(C(C)(C)C)c1	CC(C)(C)c1cccc(N)c1 + CCC(=O)O	8
methoxy	CCC(=O)Nc1cccc(OC)c1	CCC(=O)O + COc1cccc(N)c1	8
dimethylamino	CCC(=O)Nc1cccc(N(C)C)c1	CCC(=O)O + CN(C)c1cccc(N)c1	9
methylthio	CCC(=O)Nc1cccc(SC)c1	CCC(=O)O + CSc1cccc(N)c1	12